Calculated bond lengths and angles (gas phase, atoms numbered as in the SMILES, hydrogens last)

CC(=O)Nc1ccc2c(c1)CCC2:

bond: length (Å)
C1-C2: 1.512
C2=O3: 1.215
C2-N4: 1.369
N4-C5: 1.409
C5:C6: 1.399
C6:C7: 1.389
C7:C8: 1.388
C8:C9: 1.392
C9:C10: 1.389
C9-C11: 1.507
C11-C12: 1.539
C12-C13: 1.539
C10:C5: 1.397
C13-C8: 1.507
C1-H14: 1.089
C1-H15: 1.089
C1-H16: 1.085
N4-H17: 1.005
C6-H18: 1.083
C7-H19: 1.082
C10-H20: 1.077
C11-H21: 1.089
C11-H22: 1.093
C12-H23: 1.088
C12-H24: 1.091
C13-H25: 1.094
C13-H26: 1.089

angle: value (degrees)
C1-C2-O3: 122.1
C1-C2-N4: 113.8
O3-C2-N4: 124.1
C2-N4-C5: 128.9
N4-C5-C6: 116.7
N4-C5-C10: 123.1
C6-C5-C10: 120.2
C5-C6-C7: 120.9
C6-C7-C8: 119.1
C7-C8-C9: 119.7
C7-C8-C13: 129.8
C9-C8-C13: 110.5
C8-C9-C10: 121.9
C8-C9-C11: 110.1

CC(=O)Nc1ccc2c(c1)CCNC2:

bond: length (Å)
C1-C2: 1.511
C2=O3: 1.215
C2-N4: 1.369
N4-C5: 1.407
C5:C6: 1.398
C6:C7: 1.383
C7:C8: 1.395
C8:C9: 1.394
C9:C10: 1.397
C9-C11: 1.509
C11-C12: 1.524
C12-N13: 1.459
N13-C14: 1.456
C10:C5: 1.390
C14-C8: 1.513
C1-H15: 1.085
C1-H16: 1.089
C1-H17: 1.090
N4-H18: 1.005
C6-H19: 1.083
C7-H20: 1.083
C10-H21: 1.078
C11-H22: 1.092
C11-H23: 1.094
C12-H24: 1.089
C12-H25: 1.092
N13-H26: 1.013
C14-H27: 1.090
C14-H28: 1.094

angle: value (degrees)
C1-C2-O3: 122.2
C1-C2-N4: 113.7
O3-C2-N4: 124.1
C2-N4-C5: 128.9
N4-C5-C6: 117.0
N4-C5-C10: 123.6
C6-C5-C10: 119.5
C5-C6-C7: 120.0
C6-C7-C8: 121.2
C7-C8-C9: 118.7
C7-C8-C14: 120.3
C9-C8-C14: 120.9
C8-C9-C10: 120.4
C8-C9-C11: 120.4

CC(=O)Nc1ccc2c(c1)COCC2:

bond: length (Å)
C1-C2: 1.511
C2=O3: 1.215
C2-N4: 1.370
N4-C5: 1.406
C5:C6: 1.399
C6:C7: 1.383
C7:C8: 1.395
C8:C9: 1.392
C9:C10: 1.395
C9-C11: 1.509
C11-O12: 1.411
O12-C13: 1.416
C13-C14: 1.517
C10:C5: 1.391
C14-C8: 1.506
C1-H15: 1.090
C1-H16: 1.085
C1-H17: 1.088
N4-H18: 1.004
C6-H19: 1.083
C7-H20: 1.083
C10-H21: 1.078
C11-H22: 1.088
C11-H23: 1.098
C13-H24: 1.087
C13-H25: 1.097
C14-H26: 1.092
C14-H27: 1.092

angle: value (degrees)
C1-C2-O3: 122.2
C1-C2-N4: 113.8
O3-C2-N4: 124.0
C2-N4-C5: 128.7
N4-C5-C6: 117.1
N4-C5-C10: 123.5
C6-C5-C10: 119.4
C5-C6-C7: 120.2
C6-C7-C8: 121.1
C7-C8-C9: 118.4
C7-C8-C14: 121.5
C9-C8-C14: 120.1
C8-C9-C10: 121.2
C8-C9-C11: 120.0

CC(=O)Nc1ccc2cc(OC(C)=O)ccc2c1N(C)C:

bond: length (Å)
C1-C2: 1.511
C2=O3: 1.217
C2-N4: 1.367
N4-C5: 1.397
C5:C6: 1.415
C6:C7: 1.368
C7:C8: 1.413
C8:C9: 1.416
C9:C10: 1.363
C10-O11: 1.393
O11-C12: 1.362
C12-C13: 1.498
C12=O14: 1.199
C10:C15: 1.407
C15:C16: 1.370
C16:C17: 1.421
C17:C18: 1.423
C18-N19: 1.433
N19-C20: 1.456
N19-C21: 1.455
C18:C5: 1.390
C17:C8: 1.421
C1-H22: 1.088
C1-H23: 1.089
C1-H24: 1.086
N4-H25: 1.010
C6-H26: 1.077
C7-H27: 1.082
C9-H28: 1.081
C13-H29: 1.088
C13-H30: 1.084
C13-H31: 1.088
C15-H32: 1.079
C16-H33: 1.077
C20-H34: 1.088
C20-H35: 1.095
C20-H36: 1.090
C21-H37: 1.088
C21-H38: 1.090
C21-H39: 1.095

angle: value (degrees)
C1-C2-O3: 121.6
C1-C2-N4: 113.9
O3-C2-N4: 124.5
C2-N4-C5: 129.4
N4-C5-C6: 122.7
N4-C5-C18: 116.4
C6-C5-C18: 120.9
C5-C6-C7: 119.5
C6-C7-C8: 121.5
C7-C8-C9: 120.9
C7-C8-C17: 119.2
C9-C8-C17: 119.8
C8-C9-C10: 120.0
C9-C10-O11: 118.0

CC(=O)Nc1ccc2ccc(Cl)cc2c1:

bond: length (Å)
C1-C2: 1.510
C2=O3: 1.214
C2-N4: 1.372
N4-C5: 1.404
C5:C6: 1.419
C6:C7: 1.366
C7:C8: 1.416
C8:C9: 1.415
C9:C10: 1.370
C10:C11: 1.411
C11-Cl12: 1.732
C11:C13: 1.368
C13:C14: 1.417
C14:C15: 1.417
C15:C5: 1.375
C14:C8: 1.417
C1-H16: 1.090
C1-H17: 1.089
C1-H18: 1.085
N4-H19: 1.005
C6-H20: 1.083
C7-H21: 1.082
C9-H22: 1.082
C10-H23: 1.080
C13-H24: 1.081
C15-H25: 1.077

angle: value (degrees)
C1-C2-O3: 122.4
C1-C2-N4: 113.9
O3-C2-N4: 123.7
C2-N4-C5: 128.4
N4-C5-C6: 115.9
N4-C5-C15: 124.0
C6-C5-C15: 120.0
C5-C6-C7: 120.8
C6-C7-C8: 120.7
C7-C8-C9: 122.2
C7-C8-C14: 118.4
C9-C8-C14: 119.4
C8-C9-C10: 120.9
C9-C10-C11: 119.1

CC(=O)Nc1ccc2cccc(Sc3ncc(N)cn3)c2c1CN:

bond: length (Å)
C1-C2: 1.511
C2=O3: 1.217
C2-N4: 1.368
N4-C5: 1.403
C5:C6: 1.413
C6:C7: 1.367
C7:C8: 1.414
C8:C9: 1.416
C9:C10: 1.368
C10:C11: 1.408
C11:C12: 1.375
C12-S13: 1.773
S13-C14: 1.772
C14:N15: 1.329
N15:C16: 1.329
C16:C17: 1.394
C17-N18: 1.392
C17:C19: 1.393
C19:N20: 1.331
C12:C21: 1.436
C21:C22: 1.428
C22-C23: 1.513
C23-N24: 1.471
C22:C5: 1.391
C21:C8: 1.425
N20:C14: 1.335
C1-H25: 1.088
C1-H26: 1.088
C1-H27: 1.088
N4-H28: 1.015
C6-H29: 1.077
C7-H30: 1.082
C9-H31: 1.082
C10-H32: 1.080
C11-H33: 1.081
C16-H34: 1.084
N18-H35: 1.007
N18-H36: 1.006
C19-H37: 1.084
C23-H38: 1.093
C23-H39: 1.087
N24-H40: 1.013
N24-H41: 1.015

angle: value (degrees)
C1-C2-O3: 121.5
C1-C2-N4: 114.0
O3-C2-N4: 124.5
C2-N4-C5: 128.1
N4-C5-C6: 121.7
N4-C5-C22: 116.6
C6-C5-C22: 121.7
C5-C6-C7: 118.9
C6-C7-C8: 121.4
C7-C8-C9: 120.0
C7-C8-C21: 119.5
C9-C8-C21: 120.5
C8-C9-C10: 121.1
C9-C10-C11: 119.0